Reaction energies, calculated (gas phase, 298.15 K, from a machine-learned potential, ±0.7 kcal/mol):

reaction	heat of reaction (kcal/mol)	ΔG (kcal/mol)
N#CC1CC(C(F)(F)F)CCC1=O + [H][H] = N#CC1CC(C(F)(F)F)CCC1O	-19.3	-10.2
N#CC1CC(C2CC2)CCC1=O + [H][H] = CCCC1CCC(=O)C(C#N)C1	-35.2	-27.5
N#CC1CC(CN)CCC1=O + CN = CN=C1CCC(CN)CC1C#N + O	-1.9	-0.9
N#CC1CC(CO)CCC1=O + C = C#N + CC1CC(CO)CCC1=O	6.5	6.1
N#CC1CC(Cc2ccccc2)CCC1=O + O = NC(=O)C1CC(Cc2ccccc2)CCC1=O	-20.4	-8.6
N#CC1CC(O)CCC1=O + O = NC(=O)C1CC(O)CCC1=O	-21.7	-9.3
N#CC1CC([N+](=O)[O-])CCC1=O + ClCl = N#CC1CC([N+](=O)[O-])C(Cl)CC1=O + Cl	-27.9	-27.3
N#CC1CCC(=O)C(C#N)C1 + CO = COC1(O)CCC(C#N)CC1C#N	-14.9	-1.3
N#CC1CCC(=O)C(C(=O)O)C1 + CN = CNC(=O)C1CC(C#N)CCC1=O + O	-9.1	-8.1
N#CC1CCC(=O)C(C(N)=O)C1 + [H][H] = N#CC1CCC(O)C(C(N)=O)C1	-17.5	-8.1
N#CC1CCC(=O)C(Cc2ccccc2)C1 + ClCl = N#CC1CCC(=O)C(Cc2ccccc2)C1Cl + Cl	-28.4	-27.5
N#CC1CCC(=O)C(Cl)C1 + [H][H] = N#CC1CCC(O)C(Cl)C1	-20.7	-11.3